**Electron affinities of radicals, calculated (isolated molecules, 298.15 K, ±0.02 eV)**

{"radical": "COC(=O)[CH]Cc1cccs1", "anion": "COC(=O)[CH-]Cc1cccs1", "electron_affinity_ev": 1.855}
{"radical": "[CH2]C(=O)CCOCOCc1ccco1", "anion": "[CH2-]C(=O)CCOCOCc1ccco1", "electron_affinity_ev": 2.275}
{"radical": "CC(=O)[CH]COCOCc1ccco1", "anion": "CC(=O)[CH-]COCOCc1ccco1", "electron_affinity_ev": 2.079}
{"radical": "N#C[CH]NC(N)=S", "anion": "N#C[CH-]NC(N)=S", "electron_affinity_ev": 2.241}
{"radical": "N#CC[N]C(N)=S", "anion": "N#CC[N-]C(N)=S", "electron_affinity_ev": 3.449}
{"radical": "N#CCNC([NH])=S", "anion": "N#CCNC([NH-])=S", "electron_affinity_ev": 3.248}
{"radical": "COC(=O)[C](C)C#N", "anion": "COC(=O)[C-](C)C#N", "electron_affinity_ev": 2.526}
{"radical": "FC(F)(F)c1ccc(CCC([S])Cl)cc1", "anion": "FC(F)(F)c1ccc(CCC([S-])Cl)cc1", "electron_affinity_ev": 2.983}